Conformers, computed (gas phase, atoms numbered as in the SMILES, hydrogens last, ±0.4 kJ/mol):

Cc1ccc([C@@H]2C(=O)OC[C@H]2CCl)cc1

conformer,shape,relative energy (kJ/mol)
1,C4-C5-C6-C7 -141°; C10-C11-C12-Cl13 61°,0.0
2,C4-C5-C6-C7 16°; C10-C11-C12-Cl13 179°,4.8
3,C4-C5-C6-C7 -166°; C10-C11-C12-Cl13 -67°,5.1
4,C4-C5-C6-C7 103°; C10-C11-C12-Cl13 -68°,7.2
5,C4-C5-C6-C7 106°; C10-C11-C12-Cl13 179°,9.0

Cc1ccc([C@@H]2C(=O)OC[C@@H]2CF)cc1

conformer,shape,relative energy (kJ/mol)
1,C4-C5-C6-C7 24°; C10-C11-C12-F13 63°,0.0
2,C4-C5-C6-C7 28°; C10-C11-C12-F13 175°,2.6
3,C4-C5-C6-C7 30°; C10-C11-C12-F13 -53°,4.1
4,C4-C5-C6-C7 31°; C10-C11-C12-F13 -46°,10.9
5,C4-C5-C6-C7 28°; C10-C11-C12-F13 169°,11.1